# Bond dissociation enthalpy by substituent (calculated, gas phase, 298.15 K, ±2 kJ/mol)

substituent: molecule; product; bond dissociation enthalpy (kJ/mol)
vinyl: C=Cc1nc([N+](=O)[O-])c[nH]1; C=Cc1nc([N+](=O)[O-])[c][nH]1 + [H]; 513.4
carboxy: O=C(O)c1nc([N+](=O)[O-])c[nH]1; O=C(O)c1nc([N+](=O)[O-])[c][nH]1 + [H]; 517.1
mercapto: O=[N+]([O-])c1c[nH]c(S)n1; O=[N+]([O-])c1[c][nH]c(S)n1 + [H]; 514.6
cyclopropyl: O=[N+]([O-])c1c[nH]c(C2CC2)n1; O=[N+]([O-])c1[c][nH]c(C2CC2)n1 + [H]; 513.7
methylthio: CSc1nc([N+](=O)[O-])c[nH]1; CSc1nc([N+](=O)[O-])[c][nH]1 + [H]; 514.0
hydroxy: O=[N+]([O-])c1c[nH]c(O)n1; O=[N+]([O-])c1[c][nH]c(O)n1 + [H]; 515.9
bromo: O=[N+]([O-])c1c[nH]c(Br)n1; O=[N+]([O-])c1[c][nH]c(Br)n1 + [H]; 514.7
carbamoyl: NC(=O)c1nc([N+](=O)[O-])c[nH]1; NC(=O)c1nc([N+](=O)[O-])[c][nH]1 + [H]; 515.9
formyl: O=Cc1nc([N+](=O)[O-])c[nH]1; O=Cc1nc([N+](=O)[O-])[c][nH]1 + [H]; 514.5
methyl: Cc1nc([N+](=O)[O-])c[nH]1; Cc1nc([N+](=O)[O-])[c][nH]1 + [H]; 512.9
methoxy: COc1nc([N+](=O)[O-])c[nH]1; COc1nc([N+](=O)[O-])[c][nH]1 + [H]; 514.8
tert-butyl: CC(C)(C)c1nc([N+](=O)[O-])c[nH]1; CC(C)(C)c1nc([N+](=O)[O-])[c][nH]1 + [H]; 513.1

carboxy: COC(=O)CC(CC=O)C(=O)O; COC(=O)C[C](CC=O)C(=O)O + [H]; 384.6
methoxy: COC(=O)CC(CC=O)OC; CO[C](CC=O)CC(=O)OC + [H]; 400.3
cyano: COC(=O)CC(C#N)CC=O; COC(=O)C[C](C#N)CC=O + [H]; 378.0
difluoromethyl: COC(=O)CC(CC=O)C(F)F; COC(=O)C[C](CC=O)C(F)F + [H]; 417.0
acetamido: COC(=O)CC(CC=O)NC(C)=O; COC(=O)C[C](CC=O)NC(C)=O + [H]; 390.7
H: COC(=O)CCCC=O; COC(=O)C[CH]CC=O + [H]; 419.6
2-thienyl: COC(=O)CC(CC=O)c1cccs1; COC(=O)C[C](CC=O)c1cccs1 + [H]; 351.1

amino: Nc1cccc2ccc(C(F)(F)F)cc12; Nc1[c]ccc2ccc(C(F)(F)F)cc12 + [H]; 475.2
fluoro: Fc1cccc2ccc(C(F)(F)F)cc12; Fc1[c]ccc2ccc(C(F)(F)F)cc12 + [H]; 484.2
trifluoromethyl: FC(F)(F)c1ccc2cccc(C(F)(F)F)c2c1; FC(F)(F)c1ccc2cc[c]c(C(F)(F)F)c2c1 + [H]; 477.7
chloro: FC(F)(F)c1ccc2cccc(Cl)c2c1; FC(F)(F)c1ccc2cc[c]c(Cl)c2c1 + [H]; 479.7
tert-butyl: CC(C)(C)c1cccc2ccc(C(F)(F)F)cc12; CC(C)(C)c1[c]ccc2ccc(C(F)(F)F)cc12 + [H]; 460.8
cyclopropyl: FC(F)(F)c1ccc2cccc(C3CC3)c2c1; FC(F)(F)c1ccc2cc[c]c(C3CC3)c2c1 + [H]; 472.3
vinyl: C=Cc1cccc2ccc(C(F)(F)F)cc12; C=Cc1[c]ccc2ccc(C(F)(F)F)cc12 + [H]; 472.4
isopropyl: CC(C)c1cccc2ccc(C(F)(F)F)cc12; CC(C)c1[c]ccc2ccc(C(F)(F)F)cc12 + [H]; 467.3
formyl: O=Cc1cccc2ccc(C(F)(F)F)cc12; O=Cc1[c]ccc2ccc(C(F)(F)F)cc12 + [H]; 474.8
acetoxy: CC(=O)Oc1cccc2ccc(C(F)(F)F)cc12; CC(=O)Oc1[c]ccc2ccc(C(F)(F)F)cc12 + [H]; 481.4
dimethylamino: CN(C)c1cccc2ccc(C(F)(F)F)cc12; CN(C)c1[c]ccc2ccc(C(F)(F)F)cc12 + [H]; 470.8
methylthio: CSc1cccc2ccc(C(F)(F)F)cc12; CSc1[c]ccc2ccc(C(F)(F)F)cc12 + [H]; 474.7